Enthalpies of homolysis, computed (gas phase, 298.15 K, ±2 kJ/mol):

CC(=O)Nc1ccc(Br)[nH]1:

{"bond": "C-H", "radicals_formed": "CC(=O)Nc1c[c]c(Br)[nH]1 + [H]", "enthalpy_of_homolysis_kj_per_mol": 505}
{"bond": "C-H", "radicals_formed": "CC(=O)Nc1[c]cc(Br)[nH]1 + [H]", "enthalpy_of_homolysis_kj_per_mol": 502}
{"bond": "C-N", "radicals_formed": "CC([NH])=O + Brc1cc[c][nH]1", "enthalpy_of_homolysis_kj_per_mol": 497}
{"bond": "C-H", "radicals_formed": "[CH2]C(=O)Nc1ccc(Br)[nH]1 + [H]", "enthalpy_of_homolysis_kj_per_mol": 407}
{"bond": "C-C", "radicals_formed": "[CH3] + O=[C]Nc1ccc(Br)[nH]1", "enthalpy_of_homolysis_kj_per_mol": 380}
{"bond": "C-Br", "radicals_formed": "CC(=O)Nc1cc[c][nH]1 + [Br]", "enthalpy_of_homolysis_kj_per_mol": 364}
{"bond": "N-H", "radicals_formed": "CC(=O)[N]c1ccc(Br)[nH]1 + [H]", "enthalpy_of_homolysis_kj_per_mol": 343}
{"bond": "N-H", "radicals_formed": "CC(=O)NC1=CC=C(Br)[N]1 + [H]", "enthalpy_of_homolysis_kj_per_mol": 340}
{"bond": "C-N", "radicals_formed": "C[C]=O + [NH]c1ccc(Br)[nH]1", "enthalpy_of_homolysis_kj_per_mol": 312}

N#CCC=CCC(=O)O:

{"bond": "C-H", "radicals_formed": "N#CC[C]=CCC(=O)O + [H]", "enthalpy_of_homolysis_kj_per_mol": 463}
{"bond": "C-H", "radicals_formed": "N#CCC=[C]CC(=O)O + [H]", "enthalpy_of_homolysis_kj_per_mol": 461}
{"bond": "O-H", "radicals_formed": "N#CCC=CCC([O])=O + [H]", "enthalpy_of_homolysis_kj_per_mol": 460}
{"bond": "C-O", "radicals_formed": "N#CCC=CC[C]=O + [OH]", "enthalpy_of_homolysis_kj_per_mol": 457}
{"bond": "C-C", "radicals_formed": "[C]#N + [CH2]C=CCC(=O)O", "enthalpy_of_homolysis_kj_per_mol": 441}
{"bond": "C-C", "radicals_formed": "[CH]=CCC#N + [CH2]C(=O)O", "enthalpy_of_homolysis_kj_per_mol": 408}
{"bond": "C-C", "radicals_formed": "[CH2]C#N + [CH]=CCC(=O)O", "enthalpy_of_homolysis_kj_per_mol": 393}
{"bond": "C-H", "radicals_formed": "N#CCC=C[CH]C(=O)O + [H]", "enthalpy_of_homolysis_kj_per_mol": 345}
{"bond": "C-H", "radicals_formed": "N#C[CH]C=CCC(=O)O + [H]", "enthalpy_of_homolysis_kj_per_mol": 341}
{"bond": "C-C", "radicals_formed": "[CH2]C=CCC#N + O=[C]O", "enthalpy_of_homolysis_kj_per_mol": 325}

OCc1ccncn1:

{"bond": "C-H", "radicals_formed": "OCc1[c]cncn1 + [H]", "enthalpy_of_homolysis_kj_per_mol": 478}
{"bond": "C-H", "radicals_formed": "OCc1ccn[c]n1 + [H]", "enthalpy_of_homolysis_kj_per_mol": 457}
{"bond": "C-H", "radicals_formed": "OCc1c[c]ncn1 + [H]", "enthalpy_of_homolysis_kj_per_mol": 450}
{"bond": "O-H", "radicals_formed": "[O]Cc1ccncn1 + [H]", "enthalpy_of_homolysis_kj_per_mol": 445}
{"bond": "C-C", "radicals_formed": "[CH2]O + [c]1ccncn1", "enthalpy_of_homolysis_kj_per_mol": 407}
{"bond": "C-O", "radicals_formed": "[OH] + [CH2]c1ccncn1", "enthalpy_of_homolysis_kj_per_mol": 356}
{"bond": "C-H", "radicals_formed": "O[CH]c1ccncn1 + [H]", "enthalpy_of_homolysis_kj_per_mol": 331}

C#Cc1cc(CO)oc1C#N:

{"bond": "C-C", "radicals_formed": "[C]#C + N#Cc1[c]cc(CO)o1", "enthalpy_of_homolysis_kj_per_mol": 614}
{"bond": "C-C", "radicals_formed": "C#Cc1[c]oc(CO)c1 + [C]#N", "enthalpy_of_homolysis_kj_per_mol": 580}
{"bond": "C-H", "radicals_formed": "[C]#Cc1cc(CO)oc1C#N + [H]", "enthalpy_of_homolysis_kj_per_mol": 553}
{"bond": "C-H", "radicals_formed": "C#Cc1[c]c(CO)oc1C#N + [H]", "enthalpy_of_homolysis_kj_per_mol": 509}
{"bond": "C-C", "radicals_formed": "C#Cc1c[c]oc1C#N + [CH2]O", "enthalpy_of_homolysis_kj_per_mol": 454}
{"bond": "O-H", "radicals_formed": "C#Cc1cc(C[O])oc1C#N + [H]", "enthalpy_of_homolysis_kj_per_mol": 444}
{"bond": "C-H", "radicals_formed": "C#Cc1cc([CH]O)oc1C#N + [H]", "enthalpy_of_homolysis_kj_per_mol": 334}
{"bond": "C-O", "radicals_formed": "C#Cc1cc([CH2])oc1C#N + [OH]", "enthalpy_of_homolysis_kj_per_mol": 323}

COS(=O)(=O)c1cccc(Cc2ccccc2)c1:

{"bond": "C-H", "radicals_formed": "COS(=O)(=O)c1[c]ccc(Cc2ccccc2)c1 + [H]", "enthalpy_of_homolysis_kj_per_mol": 483}
{"bond": "C-H", "radicals_formed": "COS(=O)(=O)c1[c]c(Cc2ccccc2)ccc1 + [H]", "enthalpy_of_homolysis_kj_per_mol": 477}
{"bond": "C-H", "radicals_formed": "COS(=O)(=O)c1c[c]cc(Cc2ccccc2)c1 + [H]", "enthalpy_of_homolysis_kj_per_mol": 473}
{"bond": "C-H", "radicals_formed": "COS(=O)(=O)c1cccc(Cc2cc[c]cc2)c1 + [H]", "enthalpy_of_homolysis_kj_per_mol": 473}
{"bond": "C-H", "radicals_formed": "COS(=O)(=O)c1cc[c]c(Cc2ccccc2)c1 + [H]", "enthalpy_of_homolysis_kj_per_mol": 473}
{"bond": "C-H", "radicals_formed": "COS(=O)(=O)c1cccc(Cc2[c]cccc2)c1 + [H]", "enthalpy_of_homolysis_kj_per_mol": 472}
{"bond": "C-H", "radicals_formed": "COS(=O)(=O)c1cccc(Cc2c[c]ccc2)c1 + [H]", "enthalpy_of_homolysis_kj_per_mol": 471}
{"bond": "C-H", "radicals_formed": "[CH2]OS(=O)(=O)c1cccc(Cc2ccccc2)c1 + [H]", "enthalpy_of_homolysis_kj_per_mol": 422}
{"bond": "C-C", "radicals_formed": "COS(=O)(=O)c1c[c]ccc1 + [CH2]c1ccccc1", "enthalpy_of_homolysis_kj_per_mol": 386}
{"bond": "C-C", "radicals_formed": "[CH2]c1cccc(S(=O)(=O)OC)c1 + [c]1ccccc1", "enthalpy_of_homolysis_kj_per_mol": 383}
{"bond": "C-S", "radicals_formed": "CO[S](=O)=O + [c]1cccc(Cc2ccccc2)c1", "enthalpy_of_homolysis_kj_per_mol": 375}
{"bond": "C-O", "radicals_formed": "[CH3] + [O]S(=O)(=O)c1cccc(Cc2ccccc2)c1", "enthalpy_of_homolysis_kj_per_mol": 365}
{"bond": "C-H", "radicals_formed": "COS(=O)(=O)c1cccc([CH]c2ccccc2)c1 + [H]", "enthalpy_of_homolysis_kj_per_mol": 349}
{"bond": "O-S", "radicals_formed": "C[O] + O=[S](=O)c1cccc(Cc2ccccc2)c1", "enthalpy_of_homolysis_kj_per_mol": 338}

CC(=O)Oc1cccc(NC(=O)C[N+](=O)[O-])c1:

{"bond": "C-H", "radicals_formed": "CC(=O)Oc1[c]ccc(NC(=O)C[N+](=O)[O-])c1 + [H]", "enthalpy_of_homolysis_kj_per_mol": 478}
{"bond": "C-H", "radicals_formed": "CC(=O)Oc1cc[c]c(NC(=O)C[N+](=O)[O-])c1 + [H]", "enthalpy_of_homolysis_kj_per_mol": 478}
{"bond": "C-H", "radicals_formed": "CC(=O)Oc1[c]c(NC(=O)C[N+](=O)[O-])ccc1 + [H]", "enthalpy_of_homolysis_kj_per_mol": 477}
{"bond": "C-H", "radicals_formed": "CC(=O)Oc1c[c]cc(NC(=O)C[N+](=O)[O-])c1 + [H]", "enthalpy_of_homolysis_kj_per_mol": 474}
{"bond": "C-N", "radicals_formed": "CC(=O)Oc1c[c]ccc1 + [NH]C(=O)C[N+](=O)[O-]", "enthalpy_of_homolysis_kj_per_mol": 474}
{"bond": "C-O", "radicals_formed": "CC([O])=O + O=C(C[N+](=O)[O-])Nc1c[c]ccc1", "enthalpy_of_homolysis_kj_per_mol": 418}
{"bond": "C-H", "radicals_formed": "[CH2]C(=O)Oc1cccc(NC(=O)C[N+](=O)[O-])c1 + [H]", "enthalpy_of_homolysis_kj_per_mol": 413}
{"bond": "N-H", "radicals_formed": "CC(=O)Oc1cccc([N]C(=O)C[N+](=O)[O-])c1 + [H]", "enthalpy_of_homolysis_kj_per_mol": 411}
{"bond": "C-H", "radicals_formed": "CC(=O)Oc1cccc(NC(=O)[CH][N+](=O)[O-])c1 + [H]", "enthalpy_of_homolysis_kj_per_mol": 399}
{"bond": "C-C", "radicals_formed": "[CH3] + O=[C]Oc1cccc(NC(=O)C[N+](=O)[O-])c1", "enthalpy_of_homolysis_kj_per_mol": 390}
{"bond": "C-N", "radicals_formed": "CC(=O)Oc1cccc([NH])c1 + O=[C]C[N+](=O)[O-]", "enthalpy_of_homolysis_kj_per_mol": 363}
{"bond": "C-C", "radicals_formed": "CC(=O)Oc1cccc(N[C]=O)c1 + [CH2][N+](=O)[O-]", "enthalpy_of_homolysis_kj_per_mol": 356}
{"bond": "C-O", "radicals_formed": "C[C]=O + [O]c1cccc(NC(=O)C[N+](=O)[O-])c1", "enthalpy_of_homolysis_kj_per_mol": 322}
{"bond": "C-N", "radicals_formed": "[CH2]C(=O)Nc1cccc(OC(C)=O)c1 + O=[N+][O-]", "enthalpy_of_homolysis_kj_per_mol": 228}

C=C(C)CC(=O)Cc1ccc(N)cc1:

{"bond": "C-H", "radicals_formed": "C=C(C)CC(=O)Cc1c[c]c(N)cc1 + [H]", "enthalpy_of_homolysis_kj_per_mol": 473}
{"bond": "C-H", "radicals_formed": "C=C(C)CC(=O)Cc1[c]cc(N)cc1 + [H]", "enthalpy_of_homolysis_kj_per_mol": 472}
{"bond": "C-H", "radicals_formed": "[CH]=C(C)CC(=O)Cc1ccc(N)cc1 + [H]", "enthalpy_of_homolysis_kj_per_mol": 469}
{"bond": "C-N", "radicals_formed": "C=C(C)CC(=O)Cc1cc[c]cc1 + [NH2]", "enthalpy_of_homolysis_kj_per_mol": 436}
{"bond": "C-C", "radicals_formed": "C=[C]CC(=O)Cc1ccc(N)cc1 + [CH3]", "enthalpy_of_homolysis_kj_per_mol": 419}
{"bond": "C-C", "radicals_formed": "[CH2]C(=O)CC(=C)C + Nc1cc[c]cc1", "enthalpy_of_homolysis_kj_per_mol": 411}
{"bond": "C-C", "radicals_formed": "C=[C]C + [CH2]C(=O)Cc1ccc(N)cc1", "enthalpy_of_homolysis_kj_per_mol": 390}
{"bond": "N-H", "radicals_formed": "C=C(C)CC(=O)Cc1ccc([NH])cc1 + [H]", "enthalpy_of_homolysis_kj_per_mol": 379}
{"bond": "C-H", "radicals_formed": "[CH2]C(=C)CC(=O)Cc1ccc(N)cc1 + [H]", "enthalpy_of_homolysis_kj_per_mol": 371}
{"bond": "C-H", "radicals_formed": "C=C(C)[CH]C(=O)Cc1ccc(N)cc1 + [H]", "enthalpy_of_homolysis_kj_per_mol": 348}
{"bond": "C-H", "radicals_formed": "C=C(C)CC(=O)[CH]c1ccc(N)cc1 + [H]", "enthalpy_of_homolysis_kj_per_mol": 340}
{"bond": "C-C", "radicals_formed": "[CH2]C(=C)C + Nc1ccc(C[C]=O)cc1", "enthalpy_of_homolysis_kj_per_mol": 299}
{"bond": "C-C", "radicals_formed": "C=C(C)C[C]=O + [CH2]c1ccc(N)cc1", "enthalpy_of_homolysis_kj_per_mol": 298}

CC(C)c1ccc2cccc(C(N)=O)c2c1:

{"bond": "C-H", "radicals_formed": "CC(C)c1ccc2[c]ccc(C(N)=O)c2c1 + [H]", "enthalpy_of_homolysis_kj_per_mol": 473}
{"bond": "C-H", "radicals_formed": "CC(C)c1ccc2c[c]cc(C(N)=O)c2c1 + [H]", "enthalpy_of_homolysis_kj_per_mol": 473}
{"bond": "C-H", "radicals_formed": "CC(C)c1c[c]c2cccc(C(N)=O)c2c1 + [H]", "enthalpy_of_homolysis_kj_per_mol": 472}
{"bond": "C-H", "radicals_formed": "CC(C)c1[c]cc2cccc(C(N)=O)c2c1 + [H]", "enthalpy_of_homolysis_kj_per_mol": 469}
{"bond": "C-H", "radicals_formed": "CC(C)c1ccc2cc[c]c(C(N)=O)c2c1 + [H]", "enthalpy_of_homolysis_kj_per_mol": 466}
{"bond": "C-H", "radicals_formed": "CC(C)c1[c]c2c(C(N)=O)cccc2cc1 + [H]", "enthalpy_of_homolysis_kj_per_mol": 463}
{"bond": "N-H", "radicals_formed": "CC(C)c1ccc2cccc(C([NH])=O)c2c1 + [H]", "enthalpy_of_homolysis_kj_per_mol": 462}
{"bond": "C-H", "radicals_formed": "[CH2]C(C)c1ccc2cccc(C(N)=O)c2c1 + [H]", "enthalpy_of_homolysis_kj_per_mol": 425}
{"bond": "C-C", "radicals_formed": "C[CH]C + NC(=O)c1cccc2cc[c]cc12", "enthalpy_of_homolysis_kj_per_mol": 424}
{"bond": "C-C", "radicals_formed": "CC(C)c1ccc2ccc[c]c2c1 + N[C]=O", "enthalpy_of_homolysis_kj_per_mol": 415}
{"bond": "C-N", "radicals_formed": "CC(C)c1ccc2cccc([C]=O)c2c1 + [NH2]", "enthalpy_of_homolysis_kj_per_mol": 403}
{"bond": "C-H", "radicals_formed": "C[C](C)c1ccc2cccc(C(N)=O)c2c1 + [H]", "enthalpy_of_homolysis_kj_per_mol": 359}
{"bond": "C-C", "radicals_formed": "[CH3] + C[CH]c1ccc2cccc(C(N)=O)c2c1", "enthalpy_of_homolysis_kj_per_mol": 318}